Reaction thermochemistry, computed (gas phase, 298.15 K, ±0.5 kcal/mol)

| reaction | type | ΔH (kcal/mol) |
| --- | --- | --- |
| CC(=O)NC(Cl)CO -> CC(=O)NC(Cl)C=O + [H][H] | loss of hydrogen from the alcohol | 21.7 |
| CC(=O)NC(Cl)CO + O -> CC(=O)NC(O)CO + Cl | exchange of chlorine for hydroxyl | 0.8 |
| CC(=O)NC(Cl)CO + ClCl -> O=C(CCl)NC(Cl)CO + Cl | chlorination of a saturated carbon | -26.0 |
| CC(=O)NC(Cl)CO -> C=C(Cl)NC(C)=O + O | loss of water | 12.2 |